Tautomers (computed, isolated molecules, 298.15 K, ±0.4 to 1 kcal/mol)

tautomer A: tautomer B | ΔH (A to B) (kcal/mol) | ΔG (A to B) (kcal/mol) | B at equilibrium (%)
- O=Cn1cn[nH]c1=O: O=Cn1cnnc1O | 15.5 | 15.6 | <1
- O=NCc1cccc(S(=O)(=O)C#Cc2cnn[nH]2)c1: O=S(=O)(C#Cc1c[nH]nn1)c1cccc(C=NO)c1 | -18.9 | -18.6 | >99
- O=S(=O)(C#Cc1cn[nH]n1)c1cccc(C=NO)c1: O=S(=O)(C#Cc1c[nH]nn1)c1cccc(C=NO)c1 | 3.0 | 3.0 | <1
- O=NCc1cccc(S(=O)(=O)C#Cc2cn[nH]n2)c1: O=S(=O)(C#Cc1c[nH]nn1)c1cccc(C=NO)c1 | -15.4 | -15.2 | >99
- O=NCc1cccc(S(=O)(=O)C#Cc2c[nH]nn2)c1: O=S(=O)(C#Cc1c[nH]nn1)c1cccc(C=NO)c1 | -18.5 | -18.2 | >99
- O=S(=O)(C1CCc2[nH]ccc2C1)C(Cc1nc[nH]n1)c1nncs1: O=S(=O)(C1CCc2[nH]ccc2C1)C(Cc1ncn[nH]1)c1nncs1 | -2.2 | -2.2 | 98
- O=S(=O)(C1CCc2[nH]ccc2C1)C(Cc1nnc[nH]1)c1nncs1: O=S(=O)(C1CCc2[nH]ccc2C1)C(Cc1ncn[nH]1)c1nncs1 | -4.7 | -5.2 | >99
- O=S(=O)(C1CCc2[nH]ccc2C1)C(C=C1NC=NN1)c1nncs1: O=S(=O)(C1CCc2[nH]ccc2C1)C(Cc1ncn[nH]1)c1nncs1 | -24.8 | -24.9 | >99
- O=S(=O)(C1CCc2[nH]ccc2C1)C(C=C1N=CNN1)c1nncs1: O=S(=O)(C1CCc2[nH]ccc2C1)C(Cc1ncn[nH]1)c1nncs1 | -31.0 | -31.2 | >99